Conformers (calculated, gas phase, atoms numbered as in the SMILES, hydrogens last, ±0.1 kcal/mol)

C=CC[C@@H]1C=CCC[C@@H]1S(C)(=O)=O

| conformer | shape | energy above the lowest (kcal/mol) |
| --- | --- | --- |
| 1 | C1-C2-C3-C4 125°; C2-C3-C4-C5 55°; C8-C9-S10-C11 72° | 0.00 |
| 2 | C1-C2-C3-C4 118°; C2-C3-C4-C5 -62°; C8-C9-S10-C11 -176° | 0.08 |
| 3 | C1-C2-C3-C4 141°; C2-C3-C4-C5 58°; C8-C9-S10-C11 -45° | 0.58 |
| 4 | C1-C2-C3-C4 125°; C2-C3-C4-C5 56°; C8-C9-S10-C11 -180° | 0.72 |
| 5 | C1-C2-C3-C4 -100°; C2-C3-C4-C5 66°; C8-C9-S10-C11 179° | 0.81 |

C=CCCO/C=C\C#N

| conformer | shape | energy above the lowest (kcal/mol) |
| --- | --- | --- |
| 1 | C1-C2-C3-C4 -112°; C2-C3-C4-O5 -173°; C3-C4-O5-C6 81°; C4-O5-C6-C7 2° | 0.00 |
| 2 | C1-C2-C3-C4 0°; C2-C3-C4-O5 180°; C3-C4-O5-C6 -180°; C4-O5-C6-C7 0° | 0.30 |
| 3 | C1-C2-C3-C4 119°; C2-C3-C4-O5 65°; C3-C4-O5-C6 -180°; C4-O5-C6-C7 -1° | 0.34 |
| 4 | C1-C2-C3-C4 118°; C2-C3-C4-O5 178°; C3-C4-O5-C6 180°; C4-O5-C6-C7 1° | 0.46 |
| 5 | C1-C2-C3-C4 120°; C2-C3-C4-O5 -66°; C3-C4-O5-C6 178°; C4-O5-C6-C7 1° | 0.47 |

CN(C)CS(=O)(=O)NCO

| conformer | shape | energy above the lowest (kcal/mol) |
| --- | --- | --- |
| 1 | C1-N2-C4-S5 -83°; N2-C4-S5-O6 -176°; C4-S5-N8-C9 74°; S5-N8-C9-O10 -83°; N8-C9-O10-H22 62°; hydrogen bond O10-H···N2 1.89 Å | 0.00 |
| 2 | C1-N2-C4-S5 -65°; N2-C4-S5-O6 -62°; C4-S5-N8-C9 101°; S5-N8-C9-O10 71°; N8-C9-O10-H22 -66°; hydrogen bond O10-H···O6 2.21 Å | 3.13 |
| 3 | C1-N2-C4-S5 63°; N2-C4-S5-O6 35°; C4-S5-N8-C9 -99°; S5-N8-C9-O10 -71°; N8-C9-O10-H22 66°; hydrogen bond O10-H···O7 2.18 Å | 3.33 |
| 4 | C1-N2-C4-S5 165°; N2-C4-S5-O6 -157°; C4-S5-N8-C9 -50°; S5-N8-C9-O10 93°; N8-C9-O10-H22 -39°; hydrogen bond O10-H···N2 1.91 Å | 3.35 |
| 5 | C1-N2-C4-S5 148°; N2-C4-S5-O6 -169°; C4-S5-N8-C9 174°; S5-N8-C9-O10 -77°; N8-C9-O10-H22 61°; hydrogen bond O10-H···O7 2.24 Å | 5.18 |

COc1cnc2c(n1)[C@@H](OC(=O)[C@@]1(O)CNCO1)CSC2

| conformer | shape | energy above the lowest (kcal/mol) |
| --- | --- | --- |
| 1 | C1-O2-C3-C4 -179°; C7-C9-O10-C11 -95°; C9-O10-C11-O12 -7°; O10-C11-C13-O14 -168°; C11-C13-O14-H27 -29°; hydrogen bond O14-H···O12 2.14 Å | 0.00 |
| 2 | C1-O2-C3-C4 178°; C7-C9-O10-C11 54°; C9-O10-C11-O12 7°; O10-C11-C13-O14 -161°; C11-C13-O14-H27 -32°; hydrogen bond O14-H···O12 2.17 Å | 0.07 |
| 3 | C1-O2-C3-C4 178°; C7-C9-O10-C11 54°; C9-O10-C11-O12 6°; O10-C11-C13-O14 -163°; C11-C13-O14-H27 -31°; hydrogen bond O14-H···O12 2.15 Å | 0.62 |
| 4 | C1-O2-C3-C4 179°; C7-C9-O10-C11 -152°; C9-O10-C11-O12 -2°; O10-C11-C13-O14 38°; C11-C13-O14-H27 -45° | 1.03 |
| 5 | C1-O2-C3-C4 -179°; C7-C9-O10-C11 -75°; C9-O10-C11-O12 -7°; O10-C11-C13-O14 -170°; C11-C13-O14-H27 -28°; hydrogen bond O14-H···O12 2.15 Å | 2.11 |